**Computed effects of one substituent (gas phase, 298.15 K, ±0.5 kcal/mol)**

Bond dissociation enthalpy

substituent,molecule,product,bond dissociation enthalpy (kcal/mol)
acetamido,COC(=O)C(O)NC(C)=O,[CH3] + CC(=O)NC(O)C([O])=O,89.8
carbamoyl,COC(=O)C(O)C(N)=O,[CH3] + NC(=O)C(O)C([O])=O,89.7
cyano,COC(=O)C(O)C#N,[CH3] + N#CC(O)C([O])=O,93.4
vinyl,C=CC(O)C(=O)OC,C=CC(O)C([O])=O + [CH3],90.9
hydroxymethyl,COC(=O)C(O)CO,[CH3] + [O]C(=O)C(O)CO,91.3

Proton affinity

substituent,molecule,product,proton affinity (kcal/mol)
methyl,Cc1c[nH]c(Cc2ccccc2)n1,Cc1c[nH]c(Cc2ccccc2)[nH+]1,237.5
methoxy,COc1c[nH]c(Cc2ccccc2)n1,COc1c[nH]c(Cc2ccccc2)[nH+]1,235.3
mercapto,Sc1c[nH]c(Cc2ccccc2)n1,Sc1c[nH]c(Cc2ccccc2)[nH+]1,232.6
aminomethyl,NCc1c[nH]c(Cc2ccccc2)n1,NCc1c[nH]c(Cc2ccccc2)[nH+]1,240.8
isopropyl,CC(C)c1c[nH]c(Cc2ccccc2)n1,CC(C)c1c[nH]c(Cc2ccccc2)[nH+]1,238.6

substituent	molecule	product	proton affinity (kcal/mol)
methoxymethyl	C#CC(=O)CCOC	C#CC(=[OH+])CCOC	207.0
fluoro	C#CC(=O)CF	C#CC(=[OH+])CF	187.3
isopropenyl	C#CC(=O)CC(=C)C	C#CC(=[OH+])CC(=C)C	198.7
H	acetylacetylene, C#CC(C)=O	C#CC(C)=[OH+]	191.1
carboxymethyl	C#CC(=O)CCC(=O)O	C#CC(=[OH+])CCC(=O)O	205.8